Reaction enthalpies from bond strengths, computed (isolated molecules, 298.15 K, bond dissociation enthalpies in kcal/mol, machine-learned potential, ±0.5 kcal/mol):

CCCNC(=O)NCC + O → CCNC(=O)O + CCCN
Broken: C-N in CCCNC(=O)NCC 93.7, O-H in O 118.6
Formed: C-O in CCNC(=O)O 109.3, N-H in CCCN 99.4
ΔH = 212.3 - 208.7 = 3.6 kcal/mol